Effects of one substituent, calculated (isolated molecules, 298.15 K, machine-learned potential, ±0.02 eV)

**Bond dissociation enthalpy**

substituent: molecule | product | bond dissociation enthalpy (eV)
tert-butyl: CC(C)(C)c1cscc1Br | CC(C)(C)c1cs[c]c1Br + [H] | 5.151
carbamoyl: NC(=O)c1cscc1Br | NC(=O)c1cs[c]c1Br + [H] | 5.161
cyclopropyl: Brc1cscc1C1CC1 | Brc1[c]scc1C1CC1 + [H] | 5.161
aminomethyl: NCc1cscc1Br | NCc1cs[c]c1Br + [H] | 5.164
ethyl: CCc1cscc1Br | CCc1cs[c]c1Br + [H] | 5.164
benzyl: Brc1cscc1Cc1ccccc1 | Brc1[c]scc1Cc1ccccc1 + [H] | 5.165
bromo: Brc1cscc1Br | Brc1[c]scc1Br + [H] | 5.167
hydroxymethyl: OCc1cscc1Br | OCc1cs[c]c1Br + [H] | 5.174
acetamido: CC(=O)Nc1cscc1Br | CC(=O)Nc1cs[c]c1Br + [H] | 5.175
methylsulfonyl: CS(=O)(=O)c1cscc1Br | CS(=O)(=O)c1cs[c]c1Br + [H] | 5.178
ethynyl: C#Cc1cscc1Br | C#Cc1cs[c]c1Br + [H] | 5.179
formyl: O=Cc1cscc1Br | O=Cc1cs[c]c1Br + [H] | 5.181

**Deprotonation enthalpy**

substituent: molecule | product | deprotonation enthalpy (eV)
nitro: CSCCCC[N+](=O)[O-] | CSCCC[CH-][N+](=O)[O-] | 15.276
formyl: CSCCCCC=O | CSCCC[CH-]C=O | 15.591
acetyl: CSCCCCC(C)=O | CSCCC[CH-]C(C)=O | 15.673
carboxy: CSCCCCC(=O)O | CSCCC[CH-]C(=O)O | 15.837
methylsulfonyl: CSCCCCS(C)(=O)=O | CSCCC[CH-]S(C)(=O)=O | 15.850
methoxycarbonyl: COC(=O)CCCCSC | COC(=O)[CH-]CCCSC | 15.927
carbamoyl: CSCCCCC(N)=O | CSCCC[CH-]C(N)=O | 16.008
cyano: CSCCCCC#N | CSCCC[CH-]C#N | 16.071

**Proton affinity**

substituent: molecule | product | proton affinity (eV)
ethynyl: C#Cc1cnc(C(F)(F)F)cn1 | C#Cc1c[nH+]c(C(F)(F)F)cn1 | 8.662
acetyl: CC(=O)c1cnc(C(F)(F)F)cn1 | CC(=O)c1c[nH+]c(C(F)(F)F)cn1 | 8.671
methoxycarbonyl: COC(=O)c1cnc(C(F)(F)F)cn1 | COC(=O)c1c[nH+]c(C(F)(F)F)cn1 | 8.707
hydroxy: Oc1cnc(C(F)(F)F)cn1 | Oc1c[nH+]c(C(F)(F)F)cn1 | 8.714
mercapto: FC(F)(F)c1cnc(S)cn1 | FC(F)(F)c1cnc(S)c[nH+]1 | 8.723
ethyl: CCc1cnc(C(F)(F)F)cn1 | CCc1c[nH+]c(C(F)(F)F)cn1 | 8.875
methoxy: COc1cnc(C(F)(F)F)cn1 | COc1c[nH+]c(C(F)(F)F)cn1 | 8.884
hydroxymethyl: OCc1cnc(C(F)(F)F)cn1 | OCc1c[nH+]c(C(F)(F)F)cn1 | 8.894
methylthio: CSc1cnc(C(F)(F)F)cn1 | CSc1c[nH+]c(C(F)(F)F)cn1 | 8.903
isopropyl: CC(C)c1cnc(C(F)(F)F)cn1 | CC(C)c1c[nH+]c(C(F)(F)F)cn1 | 8.912
benzyl: FC(F)(F)c1cnc(Cc2ccccc2)cn1 | FC(F)(F)c1cnc(Cc2ccccc2)c[nH+]1 | 9.005
aminomethyl: NCc1cnc(C(F)(F)F)cn1 | NCc1c[nH+]c(C(F)(F)F)cn1 | 9.018